# Enthalpies of isomers, computed (isolated molecules, 298.15 K)

## C7H10O5S (±2 kJ/mol)

{"isomer": "CSCC(=O)OC(=O)CCC(=O)O", "enthalpy_above_the_lowest_of_these_kj_per_mol": 0}
{"isomer": "CC(=O)CC(=O)C(=O)CS(C)(=O)=O", "enthalpy_above_the_lowest_of_these_kj_per_mol": 158}

## C11H15BO2 (±1 kJ/mol)

{"isomer": "CC(C)c1cccc(/C=C/B(O)O)c1", "enthalpy_above_the_lowest_of_these_kj_per_mol": 0}
{"isomer": "CC(C)c1cccc(/C=C\\B(O)O)c1", "enthalpy_above_the_lowest_of_these_kj_per_mol": 7}

## C7H10FNO2 (±0.9 kJ/mol)

{"isomer": "CC(C)[C@H]1C(=O)NC(=O)[C@@H]1F", "enthalpy_above_the_lowest_of_these_kj_per_mol": 0}
{"isomer": "CC(C)[C@H]1C(=O)NC(=O)[C@H]1F", "enthalpy_above_the_lowest_of_these_kj_per_mol": 4}

## C10H15N5O (±1.1 kJ/mol)

{"isomer": "c1nn[nH]c1/N=N/[C@H]1CCC[C@@H]2OCC[C@H]12", "enthalpy_above_the_lowest_of_these_kj_per_mol": 0}
{"isomer": "c1nn[nH]c1/N=N/[C@H]1CCC[C@H]2OCC[C@@H]21", "enthalpy_above_the_lowest_of_these_kj_per_mol": 8}
{"isomer": "c1nn[nH]c1/N=N/[C@H]1CCC[C@H]2OCC[C@H]21", "enthalpy_above_the_lowest_of_these_kj_per_mol": 11}
{"isomer": "c1nn[nH]c1/N=N/[C@H]1CCC[C@@H]2OCC[C@@H]12", "enthalpy_above_the_lowest_of_these_kj_per_mol": 14}

## C8H10O3 (±0.9 kJ/mol)

{"isomer": "CC#C/C=C/[C@H](O)C(=O)OC", "enthalpy_above_the_lowest_of_these_kj_per_mol": 0}
{"isomer": "CC#C/C=C\\[C@H](O)C(=O)OC", "enthalpy_above_the_lowest_of_these_kj_per_mol": 2}

## C5H8N2 (±0.7 kJ/mol)

{"isomer": "C#CC/N=C/CN", "enthalpy_above_the_lowest_of_these_kj_per_mol": 0}
{"isomer": "C#CC/N=C\\CN", "enthalpy_above_the_lowest_of_these_kj_per_mol": 16}